Tautomeric equilibria (calculated, gas phase, 298.15 K, from a machine-learned potential, ±2 kJ/mol)

{"tautomer_a": "C#CCC(=O)C=CCC(C)(C)C", "tautomer_b": "C#CCC(=O)CC=CC(C)(C)C", "delta_h_a_to_b_kj_per_mol": 9, "delta_g_a_to_b_kj_per_mol": 8}
{"tautomer_a": "C#CCC(=O)C=CCC(C)(C)C", "tautomer_b": "C#CC=C(O)C=CCC(C)(C)C", "delta_h_a_to_b_kj_per_mol": 6, "delta_g_a_to_b_kj_per_mol": 6}
{"tautomer_a": "C#CCC(=O)C=CCC(C)(C)C", "tautomer_b": "C#CCC(O)=CC=CC(C)(C)C", "delta_h_a_to_b_kj_per_mol": 33, "delta_g_a_to_b_kj_per_mol": 33}
{"tautomer_a": "C#CCC(=O)C=CCC(C)(C)C", "tautomer_b": "C#CC=C(O)CC=CC(C)(C)C", "delta_h_a_to_b_kj_per_mol": 20, "delta_g_a_to_b_kj_per_mol": 21}